Conformers, calculated (isolated molecules, atoms numbered as in the SMILES, hydrogens last, ±0.004 eV)

CC(=O)C[C@H]1C(=O)N[C@@H]1C(F)(F)F

conformer	shape	relative energy (eV)
1	C1-C2-C4-C5 167°; C2-C4-C5-C6 -47°; N8-C9-C10-F11 -54°	0.000
2	C1-C2-C4-C5 107°; C2-C4-C5-C6 -45°; N8-C9-C10-F11 -174°	0.025
3	C1-C2-C4-C5 -174°; C2-C4-C5-C6 -172°; N8-C9-C10-F11 179°	0.047
4	C1-C2-C4-C5 -91°; C2-C4-C5-C6 -165°; N8-C9-C10-F11 -53°	0.069
5	C1-C2-C4-C5 -150°; C2-C4-C5-C6 83°; N8-C9-C10-F11 -175°	0.091

CC(=O)C[C@H]1C(=O)N[C@H]1C(N)=O

conformer	shape	relative energy (eV)
1	C1-C2-C4-C5 -166°; C2-C4-C5-C6 179°; N8-C9-C10-N11 -177°; C9-C10-N11-H21 -17°; hydrogen bond N11-H···O3 2.17 Å	0.000
2	C1-C2-C4-C5 -165°; C2-C4-C5-C6 -49°; N8-C9-C10-N11 -16°; C9-C10-N11-H21 28°	0.076
3	C1-C2-C4-C5 148°; C2-C4-C5-C6 174°; N8-C9-C10-N11 -1°; C9-C10-N11-H21 177°	0.076
4	C1-C2-C4-C5 180°; C2-C4-C5-C6 -42°; N8-C9-C10-N11 -13°; C9-C10-N11-H21 29°	0.081

CC(=O)C[C@H]1C(=O)N[C@@H]1C(N)=O

conformer	shape	relative energy (eV)
1	C1-C2-C4-C5 -175°; C2-C4-C5-C6 -171°; N8-C9-C10-N11 -168°; C9-C10-N11-H21 9°; hydrogen bond N11-H···O3 2.02 Å	0.000
2	C1-C2-C4-C5 173°; C2-C4-C5-C6 -45°; N8-C9-C10-N11 -7°; C9-C10-N11-H21 -176°	0.121
3	C1-C2-C4-C5 162°; C2-C4-C5-C6 170°; N8-C9-C10-N11 -20°; C9-C10-N11-H21 0°	0.215